## Dissociation curves, calculated (gas phase, molecules kept rigid in the shapes that they have in contact, zero with the same shapes far apart, from a machine-learned potential, ±0.004 eV)

### [SiH3]n1cccc1 and C=C, Si···C

distance (Å): energy (eV)
3.42: -0.071
3.62: -0.132
3.82: -0.146
4.02: -0.137
4.22: -0.120
4.52: -0.092
4.82: -0.067
5.32: -0.039
5.82: -0.022
6.82: -0.008
7.82: -0.003
9.82: -0.001

### CO and O=S=O, O···S

2.28: -0.114
2.48: -0.222
2.68: -0.247
2.88: -0.235
3.08: -0.206
3.38: -0.158
3.68: -0.117
4.18: -0.070
4.68: -0.044
5.68: -0.020
6.68: -0.010
8.68: -0.004

### CC=O and OCCO, O···H

1.50: -0.097
1.70: -0.271
1.90: -0.308
2.10: -0.289
2.30: -0.250
2.60: -0.190
2.90: -0.141
3.40: -0.086
3.90: -0.055
4.90: -0.026
5.90: -0.014
7.90: -0.006

### PCCCl and CNC(C)=O, Cl···C

3.03: -0.166
3.23: -0.275
3.43: -0.300
3.63: -0.286
3.83: -0.255
4.13: -0.204
4.43: -0.159
4.93: -0.103
5.43: -0.068
6.43: -0.032
7.43: -0.017
9.43: -0.006

### C=NN and CO, N···H

1.62: -0.094
1.82: -0.286
2.02: -0.327
2.22: -0.306
2.42: -0.262
2.72: -0.195
3.02: -0.141
3.52: -0.083
4.02: -0.050
5.02: -0.022
6.02: -0.011
8.02: -0.004

### CSCC1CC1 and ClC(Cl)Cl, S···Cl

3.57: -0.178
3.77: -0.258
3.97: -0.278
4.17: -0.266
4.37: -0.238
4.67: -0.189
4.97: -0.143
5.47: -0.086
5.97: -0.051
6.97: -0.019
7.97: -0.008
9.97: -0.002